Vibrations (computed, isolated molecules, harmonic)

CC(=O)[C@H]1CNC[C@@H]1N(C)C, C8H16N2O

Vibrational wavenumbers, cm⁻¹: 28, 50, 93, 142, 167, 177, 222, 260, 273, 322, 323, 354, 374, 463, 492, 573, 594, 602, 710, 811, 877, 889, 925, 940, 975, 982, 1013, 1044, 1066, 1076, 1091, 1121, 1128, 1134, 1181, 1186, 1207, 1245, 1257, 1306, 1312, 1314, 1332, 1366, 1374, 1394, 1412, 1442, 1471, 1473, 1482, 1484, 1494, 1499, 1502, 1508, 1513, 1519, 1760, 2941, 2948, 2950, 3038, 3038, 3053, 3079, 3085, 3087, 3106, 3110, 3122, 3124, 3136, 3162, 3498
Zero-point energy: 632.9 kJ/mol
Entropy at 298.15 K (vibrations below 60 cm^-1 counted as 60): 445.9 J/(mol K)
Rotational constants (GHz): 1.465, 0.915, 0.671

CO[C@H]1CC[C@@H]([SiH3])C1, C6H14OSi

Vibrational wavenumbers, cm⁻¹: 18, 98, 133, 156, 195, 221, 269, 312, 378, 446, 505, 631, 649, 724, 760, 837, 872, 926, 937, 944, 957, 964, 965, 986, 1034, 1048, 1092, 1134, 1151, 1184, 1189, 1231, 1243, 1270, 1287, 1305, 1339, 1351, 1358, 1392, 1478, 1481, 1491, 1503, 1506, 1516, 2234, 2239, 2244, 2996, 3010, 3038, 3047, 3049, 3051, 3057, 3090, 3107, 3120, 3137
Zero-point energy: 495.8 kJ/mol
Entropy at 298.15 K (vibrations below 60 cm^-1 counted as 60): 400.8 J/(mol K)
Rotational constants (GHz): 2.378, 1.254, 1.001